Effects of one substituent, calculated (isolated molecules, 298.15 K, ±0.03 eV)

Addition of hydrogen cyanide to the carbonyl group with C#N:

substituent	molecule	product	reaction enthalpy (eV)
acetoxy	CC(=O)Oc1cccc(C(=O)CF)c1	CC(=O)Oc1cccc(C(O)(C#N)CF)c1	-0.506
dimethylamino	CN(C)c1cccc(C(=O)CF)c1	CN(C)c1cccc(C(O)(C#N)CF)c1	-0.493
mercapto	O=C(CF)c1cccc(S)c1	N#CC(O)(CF)c1cccc(S)c1	-0.486
hydroxy	O=C(CF)c1cccc(O)c1	N#CC(O)(CF)c1cccc(O)c1	-0.486
methylsulfonyl	CS(=O)(=O)c1cccc(C(=O)CF)c1	CS(=O)(=O)c1cccc(C(O)(C#N)CF)c1	-0.481

Bond dissociation enthalpy:

substituent	molecule	product	bond dissociation enthalpy (eV)
tert-butyl	CC(C)(C)c1cncc(Br)c1	CC(C)(C)c1[c]c(Br)cnc1 + [H]	4.863
dimethylamino	CN(C)c1cncc(Br)c1	CN(C)c1[c]c(Br)cnc1 + [H]	4.868
aminomethyl	NCc1cncc(Br)c1	NCc1[c]c(Br)cnc1 + [H]	4.928
ethynyl	C#Cc1cncc(Br)c1	C#Cc1[c]c(Br)cnc1 + [H]	4.977
acetoxy	CC(=O)Oc1cncc(Br)c1	CC(=O)Oc1[c]c(Br)cnc1 + [H]	5.012

Proton affinity:

substituent	molecule	product	proton affinity (eV)
trifluoromethyl	O=C(Cc1ccccc1)C(=O)C(F)(F)F	O=C(C(=[OH+])Cc1ccccc1)C(F)(F)F	8.017
hydroxy	O=C(O)C(=O)Cc1ccccc1	O=C(O)C(=[OH+])Cc1ccccc1	8.300
H	O=CC(=O)Cc1ccccc1	O=CC(=[OH+])Cc1ccccc1	8.339
4-fluorophenyl	O=C(Cc1ccccc1)C(=O)c1ccc(F)cc1	O=C(C(=[OH+])Cc1ccccc1)c1ccc(F)cc1	8.550
2-hydroxyethyl	O=C(CCO)C(=O)Cc1ccccc1	O=C(CCO)C(=[OH+])Cc1ccccc1	8.921